Enthalpies of homolysis (calculated, gas phase, 298.15 K, some bonds left out, machine-learned potential, ±0.5 kcal/mol)

**CON=CC1(C#Cc2cn[nH]n2)CCC(F)NC1**

| bond | radicals formed | enthalpy of homolysis (kcal/mol) |
| --- | --- | --- |
| C-O | [CH3] + [O]N=CC1(C#Cc2cn[nH]n2)CCC(F)NC1 | 63.5 |
| N-O | C[O] + [N]=CC1(C#Cc2cn[nH]n2)CCC(F)NC1 | 54.7 |
| C-C | [CH]=NOC + FC1CC[C](C#Cc2cn[nH]n2)CN1 | 80.6 |
| C-C | [C]#CC1(C=NOC)CCC(F)NC1 + [c]1cn[nH]n1 | 147.1 |
| C-F | CON=CC1(C#Cc2cn[nH]n2)CC[CH]NC1 + [F] | 113.3 |
| C-H | [CH2]ON=CC1(C#Cc2cn[nH]n2)CCC(F)NC1 + [H] | 99.0 |
| C-H | CON=[C]C1(C#Cc2cn[nH]n2)CCC(F)NC1 + [H] | 105.9 |
| C-H | CON=CC1(C#Cc2[c]n[nH]n2)CCC(F)NC1 + [H] | 121.9 |
| N-H | CON=CC1(C#CC2=N[N]N=C2)CCC(F)NC1 + [H] | 103.4 |
| C-H | CON=CC1(C#Cc2cn[nH]n2)[CH]CC(F)NC1 + [H] | 100.3 |
| C-H | CON=CC1(C#Cc2cn[nH]n2)C[CH]C(F)NC1 + [H] | 101.5 |
| C-H | CON=CC1(C#Cc2cn[nH]n2)CC[C](F)NC1 + [H] | 96.8 |
| N-H | CON=CC1(C#Cc2cn[nH]n2)CCC(F)[N]C1 + [H] | 98.8 |
| C-H | CON=CC1(C#Cc2cn[nH]n2)[CH]NC(F)CC1 + [H] | 94.2 |

**O=S(=O)(CC1CC1)NCO**

| bond | radicals formed | enthalpy of homolysis (kcal/mol) |
| --- | --- | --- |
| C-S | O=[S](=O)NCO + [CH2]C1CC1 | 74.7 |
| C-C | [CH2]S(=O)(=O)NCO + [CH]1CC1 | 101.7 |
| N-S | O=[S](=O)CC1CC1 + [NH]CO | 76.3 |
| C-N | [NH]S(=O)(=O)CC1CC1 + [CH2]O | 91.5 |
| C-O | [CH2]NS(=O)(=O)CC1CC1 + [OH] | 96.1 |
| C-H | O=S(=O)([CH]C1CC1)NCO + [H] | 97.4 |
| C-H | O=S(=O)(C[C]1CC1)NCO + [H] | 108.3 |
| C-H | O=S(=O)(CC1[CH]C1)NCO + [H] | 109.1 |
| N-H | O=S(=O)(CC1CC1)[N]CO + [H] | 104.8 |
| C-H | O=S(=O)(CC1CC1)N[CH]O + [H] | 94.7 |
| O-H | [O]CNS(=O)(=O)CC1CC1 + [H] | 107.6 |

**CC(C)CC#CC[N+](=O)[O-]**

| bond | radicals formed | enthalpy of homolysis (kcal/mol) |
| --- | --- | --- |
| C-C | [CH3] + C[CH]CC#CC[N+](=O)[O-] | 90.1 |
| C-C | C[CH]C + [CH2]C#CC[N+](=O)[O-] | 78.4 |
| C-C | [CH2]C(C)C + [C]#CC[N+](=O)[O-] | 128.0 |
| C-C | [C]#CCC(C)C + [CH2][N+](=O)[O-] | 120.7 |
| C-H | [CH2]C(C)CC#CC[N+](=O)[O-] + [H] | 102.1 |
| C-H | C[C](C)CC#CC[N+](=O)[O-] + [H] | 97.2 |
| C-H | CC(C)[CH]C#CC[N+](=O)[O-] + [H] | 89.5 |
| C-H | CC(C)CC#C[CH][N+](=O)[O-] + [H] | 86.0 |
| C-N | [CH2]C#CCC(C)C + O=[N+][O-] | 45.8 |

**CC(C)CC(O)CN(C)C**

| bond | radicals formed | enthalpy of homolysis (kcal/mol) |
| --- | --- | --- |
| C-C | [CH3] + C[CH]CC(O)CN(C)C | 88.8 |
| C-C | C[CH]C + [CH2]C(O)CN(C)C | 88.6 |
| C-C | [CH2]C(C)C + CN(C)C[CH]O | 85.4 |
| C-O | CC(C)C[CH]CN(C)C + [OH] | 97.4 |
| C-C | CC(C)C[CH]O + [CH2]N(C)C | 80.8 |
| C-N | [CH2]C(O)CC(C)C + C[N]C | 82.5 |
| C-N | C[N]CC(O)CC(C)C + [CH3] | 78.4 |
| C-H | [CH2]C(C)CC(O)CN(C)C + [H] | 101.7 |
| C-H | C[C](C)CC(O)CN(C)C + [H] | 96.7 |
| C-H | CC(C)[CH]C(O)CN(C)C + [H] | 100.7 |
| C-H | CC(C)C[C](O)CN(C)C + [H] | 92.8 |
| O-H | CC(C)CC([O])CN(C)C + [H] | 107.1 |
| C-H | CC(C)CC(O)[CH]N(C)C + [H] | 94.1 |
| C-H | [CH2]N(C)CC(O)CC(C)C + [H] | 94.4 |

**CC(=O)c1cccc(S(=O)(=O)NCC#N)c1**

| bond | radicals formed | enthalpy of homolysis (kcal/mol) |
| --- | --- | --- |
| C-C | [CH3] + N#CCNS(=O)(=O)c1cccc([C]=O)c1 | 86.6 |
| C-C | C[C]=O + N#CCNS(=O)(=O)c1c[c]ccc1 | 98.4 |
| C-S | CC(=O)c1c[c]ccc1 + N#CCN[S](=O)=O | 86.7 |
| N-S | CC(=O)c1cccc([S](=O)=O)c1 + N#CC[NH] | 74.4 |
| C-N | CC(=O)c1cccc(S([NH])(=O)=O)c1 + [CH2]C#N | 78.9 |
| C-C | [CH2]NS(=O)(=O)c1cccc(C(C)=O)c1 + [C]#N | 112.0 |
| C-H | [CH2]C(=O)c1cccc(S(=O)(=O)NCC#N)c1 + [H] | 97.1 |
| C-H | CC(=O)c1[c]ccc(S(=O)(=O)NCC#N)c1 + [H] | 113.0 |
| C-H | CC(=O)c1c[c]cc(S(=O)(=O)NCC#N)c1 + [H] | 113.3 |
| C-H | CC(=O)c1cc[c]c(S(=O)(=O)NCC#N)c1 + [H] | 114.7 |
| N-H | CC(=O)c1cccc(S(=O)(=O)[N]CC#N)c1 + [H] | 104.2 |
| C-H | CC(=O)c1cccc(S(=O)(=O)N[CH]C#N)c1 + [H] | 87.8 |
| C-H | CC(=O)c1[c]c(S(=O)(=O)NCC#N)ccc1 + [H] | 113.2 |

**O=C(O)CNC(=O)CCl**

| bond | radicals formed | enthalpy of homolysis (kcal/mol) |
| --- | --- | --- |
| C-O | O=[C]CNC(=O)CCl + [OH] | 110.5 |
| C-C | O=[C]O + [CH2]NC(=O)CCl | 85.8 |
| C-N | [CH2]C(=O)O + [NH]C(=O)CCl | 94.7 |
| C-N | [NH]CC(=O)O + O=[C]CCl | 98.7 |
| C-C | O=[C]NCC(=O)O + [CH2]Cl | 86.1 |
| C-Cl | [CH2]C(=O)NCC(=O)O + [Cl] | 79.7 |
| O-H | [O]C(=O)CNC(=O)CCl + [H] | 111.7 |
| C-H | O=C(O)[CH]NC(=O)CCl + [H] | 84.8 |
| N-H | O=C(O)C[N]C(=O)CCl + [H] | 112.8 |
| C-H | O=C(O)CNC(=O)[CH]Cl + [H] | 93.1 |

**CC(=O)NC1CCC(C2CC2)CC1**

| bond | radicals formed | enthalpy of homolysis (kcal/mol) |
| --- | --- | --- |
| C-C | [CH3] + O=[C]NC1CCC(C2CC2)CC1 | 87.9 |
| C-N | C[C]=O + [NH]C1CCC(C2CC2)CC1 | 97.4 |
| C-N | CC([NH])=O + [CH]1CCC(C2CC2)CC1 | 96.7 |
| C-C | CC(=O)NC1CC[CH]CC1 + [CH]1CC1 | 98.5 |
| C-H | [CH2]C(=O)NC1CCC(C2CC2)CC1 + [H] | 98.4 |
| N-H | CC(=O)[N]C1CCC(C2CC2)CC1 + [H] | 107.2 |
| C-H | CC(=O)N[C]1CCC(C2CC2)CC1 + [H] | 95.3 |
| C-H | CC(=O)NC1[CH]CC(C2CC2)CC1 + [H] | 99.4 |
| C-H | CC(=O)NC1C[CH]C(C2CC2)CC1 + [H] | 99.4 |
| C-H | CC(=O)NC1CC[C](C2CC2)CC1 + [H] | 96.4 |
| C-H | CC(=O)NC1CCC([C]2CC2)CC1 + [H] | 106.6 |
| C-H | CC(=O)NC1CCC(C2[CH]C2)CC1 + [H] | 108.8 |

**CCOC(=O)CCN**

| bond | radicals formed | enthalpy of homolysis (kcal/mol) |
| --- | --- | --- |
| C-C | [CH3] + [CH2]OC(=O)CCN | 90.3 |
| C-O | [CH2]C + NCCC([O])=O | 90.2 |
| C-O | CC[O] + NCC[C]=O | 100.8 |
| C-C | CCO[C]=O + [CH2]CN | 95.0 |
| C-C | [CH2]C(=O)OCC + [CH2]N | 80.3 |
| C-N | [CH2]CC(=O)OCC + [NH2] | 87.0 |
| C-H | [CH2]COC(=O)CCN + [H] | 103.0 |
| C-H | C[CH]OC(=O)CCN + [H] | 97.9 |
| C-H | CCOC(=O)[CH]CN + [H] | 96.6 |
| C-H | CCOC(=O)C[CH]N + [H] | 92.1 |
| N-H | CCOC(=O)CC[NH] + [H] | 101.0 |